## Vibrations (calculated, gas phase, harmonic)

### CN(C)[C@]1(NN)CC[C@@](OC(=O)c2ccccc2)(P(C)C)CS1, C16H26N3O2PS

Harmonic vibrations (cm^-1): 20, 25, 46, 55, 64, 77, 83, 113, 124, 143, 160, 171, 198, 206, 217, 223, 232, 242, 250, 258, 275, 281, 291, 310, 323, 351, 361, 367, 393, 410, 415, 427, 439, 444, 450, 486, 503, 508, 568, 625, 668, 689, 692, 698, 717, 718, 744, 757, 799, 817, 838, 843, 862, 866, 871, 884, 911, 919, 925, 950, 956, 975, 981, 1000, 1006, 1013, 1018, 1045, 1048, 1060, 1070, 1092, 1098, 1118, 1131, 1149, 1168, 1174, 1184, 1194, 1195, 1253, 1261, 1275, 1297, 1304, 1314, 1317, 1325, 1326, 1331, 1342, 1349, 1385, 1392, 1445, 1448, 1466, 1469, 1474, 1476, 1476, 1481, 1485, 1486, 1494, 1498, 1505, 1517, 1525, 1529, 1633, 1648, 1652, 1762, 2981, 2986, 3026, 3034, 3046, 3071, 3072, 3085, 3095, 3107, 3111, 3123, 3128, 3137, 3140, 3148, 3150, 3165, 3182, 3193, 3203, 3212, 3216, 3453, 3477, 3588
Zero-point energy: 11.223 eV
Entropy at 298.15 K (vibrations below 60 cm^-1 counted as 60): 685.3 J/(mol K)
Rotational constants (GHz): 0.282, 0.179, 0.128

### CN(C)[C@]1(NNC=O)CCCN1, C7H16N4O

Harmonic vibrations (cm^-1): 51, 78, 107, 136, 206, 219, 228, 239, 265, 309, 332, 350, 398, 430, 445, 504, 541, 574, 618, 666, 683, 708, 824, 864, 896, 932, 941, 946, 1012, 1034, 1053, 1070, 1082, 1116, 1126, 1147, 1169, 1178, 1198, 1228, 1236, 1261, 1287, 1302, 1310, 1325, 1352, 1363, 1368, 1431, 1442, 1458, 1472, 1487, 1498, 1506, 1507, 1516, 1519, 1528, 1539, 1768, 2959, 2967, 2984, 3008, 3063, 3066, 3091, 3091, 3094, 3120, 3130, 3140, 3166, 3489, 3527, 3565
Zero-point energy: 6.747 eV
Entropy at 298.15 K (vibrations below 60 cm^-1 counted as 60): 449.7 J/(mol K)
Rotational constants (GHz): 1.446, 0.709, 0.571